Computed reaction enthalpies from bond strengths (gas phase, 298.15 K, bond dissociation enthalpies in kJ/mol, ±2 kJ/mol)

O=C(O)C1C=CC=CC=C1 + methane (C) → methanol (CO) + O=CC1C=CC=CC=C1; broken O-C in O=C(O)C1C=CC=CC=C1 459, C-H in methane (C) 438; formed O-C in methanol (CO) 384, C-H in O=CC1C=CC=CC=C1 377; ΔH 897 - 761 = 136 kJ/mol